## Computed electron affinities of radicals (gas phase, 298.15 K, ±0.5 kcal/mol)

radical: anion; electron affinity (kcal/mol)
CSc1ccc(O[O])cc1: CSc1ccc(O[O-])cc1; 49.9
C[Si](C)(C)c1ccc([CH]C(=O)O)cc1: C[Si](C)(C)c1ccc([CH-]C(=O)O)cc1; 51.0
CSc1ccc([S])cc1: CSc1ccc([S-])cc1; 56.5
C[Si](C)(C)c1ccc([O])cc1: C[Si](C)(C)c1ccc([O-])cc1; 56.9
C[Si](C)(C)c1ccc(CC([O])=O)cc1: C[Si](C)(C)c1ccc(CC(=O)[O-])cc1; 82.6
CSc1ccc(OS([O])(=O)=O)cc1: CSc1ccc(OS(=O)(=O)[O-])cc1; 97.4